# Calculated vibrations (gas phase, harmonic)

## OCC/C=C\c1cccc(C2CC2)c1, C13H16O

Vibrational wavenumbers, cm⁻¹: 23, 64, 69, 90, 111, 153, 184, 198, 281, 295, 352, 387, 396, 418, 463, 472, 528, 544, 606, 683, 708, 724, 764, 793, 812, 833, 855, 883, 902, 914, 936, 958, 961, 991, 1001, 1013, 1016, 1049, 1076, 1084, 1090, 1109, 1112, 1133, 1175, 1188, 1200, 1208, 1224, 1233, 1257, 1285, 1318, 1351, 1359, 1388, 1416, 1425, 1448, 1472, 1475, 1490, 1509, 1519, 1533, 1628, 1655, 1692, 3012, 3036, 3104, 3113, 3131, 3142, 3146, 3153, 3168, 3172, 3179, 3194, 3198, 3230, 3243, 3799
Zero-point energy: 679 kJ/mol
Entropy at 298.15 K (vibrations below 60 cm^-1 counted as 60): 479.3 J/(mol K)
Rotational constants (GHz): 0.827, 0.581, 0.369

## OCCc1cccc(/C=C/B(O)O)c1, C10H13BO3

Vibrational wavenumbers, cm⁻¹: 16, 26, 73, 80, 92, 103, 106, 206, 245, 260, 270, 292, 351, 366, 448, 473, 486, 504, 534, 568, 612, 624, 667, 709, 779, 788, 804, 856, 861, 912, 925, 946, 993, 1012, 1016, 1022, 1026, 1033, 1058, 1088, 1112, 1155, 1188, 1192, 1232, 1268, 1299, 1320, 1330, 1346, 1357, 1383, 1390, 1419, 1426, 1468, 1495, 1521, 1529, 1634, 1648, 1674, 3018, 3036, 3088, 3109, 3125, 3147, 3159, 3171, 3188, 3203, 3842, 3867, 3898
Zero-point energy: 577 kJ/mol
Entropy at 298.15 K (vibrations below 60 cm^-1 counted as 60): 504.0 J/(mol K)
Rotational constants (GHz): 1.407, 0.245, 0.214